Enthalpies of isomers (calculated, isolated molecules, 298.15 K)

**C10H9NO2 (±0.02 eV)**

isomer,relative enthalpy (eV)
O=C(O)C[C@@H]1C=C1c1ccncc1,0.000
NC(=O)[C@@H]1C=C1Oc1ccccc1,0.495

**C10H10N2O (±0.02 eV)**

isomer,relative enthalpy (eV)
CC(=O)/N=C/C=C/c1ccncc1,0.000
N#Cc1ccc([C@@H]2O[C@H]2CN)cc1,0.513
CC#C/C(Cc1ccncc1)=N\O,2.410

**C5H3FN6O4S2 (±0.012 eV)**

isomer,relative enthalpy (eV)
O=S(=O)(/C=C/Oc1nnc(F)s1)Nc1nnon1,0.000
O=S(=O)(/C=C\Oc1nnc(F)s1)Nc1nnon1,0.096

**C13H23BClN3O5 (±0.014 eV)**

isomer,relative enthalpy (eV)
CCO[C@@H]1[C@@H](CNCO)[C@H](C(N)=O)[C@H](C#N)[C@@H](Cl)C[C@H]1B(O)O,0.000
CCO[C@@H]1[C@@H](CNCO)[C@@H](C(N)=O)[C@@H](C#N)[C@@H](Cl)C[C@@H]1B(O)O,0.084
CCO[C@@H]1[C@@H](CNCO)[C@H](C(N)=O)[C@H](C#N)[C@H](Cl)C[C@H]1B(O)O,0.139
CCO[C@@H]1[C@@H](CNCO)[C@H](C(N)=O)[C@H](C#N)[C@H](Cl)C[C@@H]1B(O)O,0.146

**C14H23N3O2 (±0.013 eV)**

isomer,relative enthalpy (eV)
c1[nH]nc2c1[C@@H](OC[C@@H]1CCCCO1)NCCCC2,0.000
c1[nH]nc2c1[C@@H](OC[C@H]1CCCCO1)NCCCC2,0.086

**C15H17F3N4O (±0.014 eV)**

isomer,relative enthalpy (eV)
C#C[C@@H]1C[C@H]1C(=O)Cc1ccc(NN)c(CC(F)(F)F)c1NN,0.000
C#C[C@@H]1C[C@@H]1C(=O)Cc1ccc(NN)c(CC(F)(F)F)c1NN,0.012